**Proton affinities, computed (gas phase, 298.15 K, ±2 kJ/mol)**

NCC1CCCOCC1:

ion formed,atom,proton affinity (kJ/mol)
[NH3+]CC1CCCOCC1,N,963.7

NCC1CCNC1F:

ion formed,atom,proton affinity (kJ/mol)
NCC1CC[NH2+]C1F,N,948.5
[NH3+]CC1CCNC1F,N,946.2